# Computed electron affinities of radicals (isolated molecules, 298.15 K, ±2 kJ/mol)

radical	anion	electron affinity (kJ/mol)
CN(C)C=CN(C)CCC[O]	CN(C)C=CN(C)CCC[O-]	196.6